Deprotonation enthalpies, calculated (gas phase, 298.15 K, ±1.9 kJ/mol)

**C1CNC2CCCC2C1**

ion formed,atom,deprotonation enthalpy (kJ/mol)
C1C[N-]C2CCCC2C1,N,1624.9

**NCCC=NCC1CC1**

ion formed,atom,deprotonation enthalpy (kJ/mol)
[NH-]CCC=NCC1CC1,N,1642.0

**OCc1csc(F)n1**

ion formed,atom,deprotonation enthalpy (kJ/mol)
[O-]Cc1csc(F)n1,O,1524.7

**CC(C#N)C(F)F**

ion formed,atom,deprotonation enthalpy (kJ/mol)
C[C-](C#N)C(F)F,C,1485.4

**CC1CC1S(C)(=O)=O**

ion formed,atom,deprotonation enthalpy (kJ/mol)
[CH2-]S(=O)(=O)C1CC1C,C,1538.8
CC1C[C-]1S(C)(=O)=O,C,1558.3

**NC(=O)c1ncno1**

ion formed,atom,deprotonation enthalpy (kJ/mol)
[NH-]C(=O)c1ncno1,N,1452.5

**C#CC1CCC(O)C1**

ion formed,atom,deprotonation enthalpy (kJ/mol)
C#CC1CCC([O-])C1,O,1545.8
[C-]#CC1CCC(O)C1,C,1550.4

**CNC(=O)NCC1CC1**

ion formed,atom,deprotonation enthalpy (kJ/mol)
CNC(=O)[N-]CC1CC1,N,1505.9
C[N-]C(=O)NCC1CC1,N,1511.9

**C=CCCC=NO**

ion formed,atom,deprotonation enthalpy (kJ/mol)
C=CCCC=N[O-],O,1511.6

**C#CC1C=CC=C1**

ion formed,atom,deprotonation enthalpy (kJ/mol)
[C-]#CC1C=CC=C1,C,1579.7